Calculated positions (bohr) and forces (hartree/bohr, ±0.00018), distorted molecules. Atoms in the order of the SMILES, hydrogens last

C#CC[C@](N)(O)C(F)(F)F

Energy above the relaxed shape: 0.0308 hartree

C1: at (-3.529, -1.654, 3.850); force (0.0237, 0.0367, -0.0357)
C2: at (-2.572, -0.128, 2.462); force (-0.0084, -0.0150, 0.0097)
C3: at (-1.475, 1.552, 0.668); force (0.0439, 0.0331, -0.0031)
C4: at (0.401, 0.322, -1.156); force (-0.0130, -0.0788, 0.0272)
N5: at (1.192, 1.802, -3.051); force (-0.0884, 0.1121, -0.0117)
O6: at (-0.893, -1.900, -2.206); force (0.0153, 0.0083, 0.0073)
C7: at (2.890, -0.568, 0.168); force (0.0153, -0.0224, 0.0051)
F8: at (2.483, -2.507, 1.774); force (-0.0026, 0.0089, -0.0075)
F9: at (4.729, -1.382, -1.455); force (-0.0249, 0.0054, 0.0027)
F10: at (3.980, 1.268, 1.471); force (-0.0055, 0.0080, 0.0054)
H11: at (-4.369, -2.706, 5.175); force (-0.0250, -0.0355, 0.0392)
H12: at (-0.262, 3.009, 1.642); force (-0.0225, -0.0059, -0.0068)
H13: at (-2.914, 2.403, -0.523); force (-0.0008, 0.0052, 0.0019)
H14: at (2.094, 0.994, -4.318); force (0.0563, -0.0499, -0.0591)
H15: at (-0.447, 2.502, -4.065); force (0.0371, -0.0102, 0.0264)
H16: at (-1.464, -2.925, -0.811); force (-0.0005, 0.0000, -0.0010)

O=C(/C=C/c1ccc(F)cc1)Cc1cccs1

Energy above the relaxed shape: 0.1878 hartree

O1: at (-4.108, 3.977, 2.687); force (-0.0128, 0.0239, 0.0066)
C2: at (-3.317, 1.895, 2.755); force (0.0350, -0.0940, 0.0150)
C3: at (-2.039, 0.422, 0.703); force (-0.0208, 0.1108, -0.0708)
C4: at (-1.715, 1.671, -1.619); force (-0.0635, 0.0784, 0.0967)
C5: at (-0.650, 1.020, -3.836); force (0.0681, -0.1052, -0.0991)
C6: at (0.670, -1.524, -4.336); force (-0.0707, 0.1151, 0.1036)
C7: at (1.672, -1.874, -6.492); force (0.0906, -0.1693, -0.0737)
C8: at (1.544, -0.639, -8.686); force (-0.0658, 0.0945, 0.0033)
F9: at (2.408, -1.274, -10.890); force (0.0164, -0.0187, -0.0125)
C10: at (0.093, 1.643, -8.494); force (0.0505, -0.0464, -0.0016)
C11: at (-0.731, 2.336, -6.124); force (-0.0439, 0.0616, 0.0232)
C12: at (-3.218, -0.214, 5.271); force (0.0358, 0.1340, -0.0382)
C13: at (-0.693, -0.613, 5.958); force (0.1203, -0.0601, -0.0020)
C14: at (1.588, 0.756, 6.560); force (-0.1471, 0.0691, -0.0094)
C15: at (3.605, -0.555, 7.132); force (0.0945, 0.0046, 0.0311)
C16: at (3.293, -3.060, 6.980); force (0.0699, -0.0606, -0.0158)
S17: at (0.573, -3.886, 5.714); force (-0.0520, 0.0235, 0.0024)
H18: at (-1.173, -1.237, 0.929); force (0.0239, -0.0662, 0.0191)
H19: at (-2.564, 3.875, -1.599); force (0.0201, -0.0615, 0.0002)
H20: at (1.084, -2.652, -2.782); force (0.0011, -0.0246, 0.0216)
H21: at (2.554, -4.005, -6.650); force (-0.0119, 0.0539, 0.0001)
H22: at (0.277, 2.719, -10.164); force (-0.0161, 0.0227, -0.0101)
H23: at (-1.767, 4.190, -5.897); force (0.0135, -0.0175, -0.0101)
H24: at (-4.271, -1.623, 4.787); force (-0.0591, -0.0892, -0.0257)
H25: at (-3.946, 0.901, 6.636); force (-0.0401, 0.0305, 0.0497)
H26: at (1.378, 2.793, 7.017); force (0.0053, -0.0134, -0.0104)
H27: at (5.337, 0.522, 7.668); force (-0.0129, -0.0211, -0.0025)
H28: at (4.895, -4.520, 6.888); force (-0.0283, 0.0252, 0.0094)

O=C[C@H](S)CB(O)O

Energy above the relaxed shape: 0.0750 hartree

O1: at (3.385, 2.495, -1.107); force (0.0299, 0.0445, -0.0363)
C2: at (3.249, 0.283, -0.887); force (-0.0464, -0.0765, 0.0561)
C3: at (1.221, -0.507, 1.218); force (0.0544, -0.1359, -0.0945)
S4: at (2.436, -3.480, 2.815); force (0.0021, 0.0188, -0.0066)
C5: at (-1.212, -1.316, 0.105); force (-0.0275, 0.0140, -0.0052)
B6: at (-2.792, 1.104, -0.850); force (-0.0369, -0.0780, -0.0035)
O7: at (-1.974, 3.350, -1.181); force (0.1194, 0.0832, 0.0000)
O8: at (-5.223, 0.630, -1.596); force (-0.0502, 0.0560, -0.0161)
H9: at (4.237, -1.536, -1.704); force (-0.0047, 0.0411, -0.0003)
H10: at (1.266, 0.749, 2.505); force (-0.0079, 0.0959, 0.0889)
H11: at (4.529, -2.394, 3.737); force (0.0013, -0.0032, 0.0019)
H12: at (-2.230, -2.546, 1.402); force (-0.0081, 0.0104, 0.0100)
H13: at (-1.029, -2.696, -1.393); force (0.0113, 0.0027, -0.0140)
H14: at (0.094, 3.560, -1.016); force (-0.0811, -0.0068, -0.0028)
H15: at (-6.215, 2.323, -2.168); force (0.0443, -0.0663, 0.0224)